Bonds broken and formed (calculated, gas phase, 298.15 K, bond dissociation enthalpies in kJ/mol, machine-learned potential, ±2 kJ/mol)

NCCNC(=O)C(N)C(=O)O + ClCl (chlorine) -> O=C(O)Cl + NCCNC(=O)C(N)Cl: ΔH -71.6 kJ/mol
  broken: C-C in NCCNC(=O)C(N)C(=O)O 332.8, Cl-Cl in ClCl (chlorine) 242.0
  formed: C-Cl in O=C(O)Cl 352.0, C-Cl in NCCNC(=O)C(N)Cl 294.4

NCCNC(=O)C(N)C(N)=O + ClCl (chlorine) -> NC(=O)Cl + NCCNC(=O)C(N)Cl: ΔH -87.3 kJ/mol
  broken: C-C in NCCNC(=O)C(N)C(N)=O 318.3, Cl-Cl in ClCl (chlorine) 242.0
  formed: C-Cl in NC(=O)Cl 353.2, C-Cl in NCCNC(=O)C(N)Cl 294.4